**Computed geometry and vibrations of CO[C@H]1CC(=O)N(F)C1, C5H8FNO2 (gas phase, Å, at the energy minimum)**

17
CO[C@H]1CC(=O)N(F)C1 C5H8FNO2
C 0.438 0.205 -0.001
C 1.555 -0.702 -1.841
H 2.229 -1.512 -2.101
H 0.653 -0.777 -2.453
H 0.259 -0.960 1.813
F -1.413 0.654 3.019
C 0.329 0.090 1.518
C -1.019 0.133 -0.481
H -1.271 -0.897 -0.739
O 1.259 -0.834 -0.465
H -1.260 0.772 -1.325
H 2.043 0.256 -2.044
C -1.852 0.496 0.735
O -3.045 0.534 0.848
H 1.142 0.575 2.047
N -0.922 0.794 1.734
H 0.875 1.173 -0.265

Harmonic vibrations (cm^-1): 81, 101, 144, 197, 242, 266, 309, 374, 443, 510, 566, 604, 652, 784, 874, 929, 1016, 1044, 1079, 1127, 1165, 1182, 1189, 1209, 1216, 1236, 1264, 1275, 1363, 1371, 1412, 1462, 1485, 1504, 1517, 1537, 1835, 3007, 3018, 3049, 3067, 3069, 3141, 3148, 3153
Zero-point energy: 84.7 kcal/mol
Entropy at 298.15 K (vibrations below 60 cm^-1 counted as 60): 383.6 J/(mol K)
Rotational constants (GHz): 3.533, 1.039, 0.838